**Electron affinities of radicals, computed (gas phase, 298.15 K, from a machine-learned potential, ±0.6 kcal/mol)**

radical,anion,electron affinity (kcal/mol)
CN(CC(F)(F)F)C(=O)[CH]O,CN(CC(F)(F)F)C(=O)[CH-]O,33.9
CN(CC(F)(F)F)C(=O)[CH]C1CC1,CN(CC(F)(F)F)C(=O)[CH-]C1CC1,38.6
CN(CC(F)(F)F)C(=O)C[O],CN(CC(F)(F)F)C(=O)C[O-],63.6
CN(CC(F)(F)F)C(=O)[CH]C(F)(F)F,CN(CC(F)(F)F)C(=O)[CH-]C(F)(F)F,65.4
CN(CC(F)(F)F)C(=O)[CH]C#N,CN(CC(F)(F)F)C(=O)[CH-]C#N,68.2
CN(CC(F)(F)F)C(=O)[CH]C=O,CN(CC(F)(F)F)C(=O)[CH-]C=O,68.6
CN(CC(F)(F)F)C(=O)[CH]C(=O)O,CN(CC(F)(F)F)C(=O)[CH-]C(=O)O,74.0
CN(CC(F)(F)F)C(=O)CC([O])=O,CN(CC(F)(F)F)C(=O)CC(=O)[O-],93.8